# Tautomers, computed (isolated molecules, 298.15 K, from a machine-learned potential, ±2 kJ/mol)

tautomer A	tautomer B	ΔH (A to B) (kJ/mol)	ΔG (A to B) (kJ/mol)	B at equilibrium (%)
N=C(O)N1CCC(Cl)CC1	NC(=O)N1CCC(Cl)CC1	-65	-65	>99
N=C(O)N1CCC(F)CC1	NC(=O)N1CCC(F)CC1	-64	-65	>99
N=C(O)N1CCC(N)CC1	NC(=O)N1CCC(N)CC1	-63	-64	>99
N=C(O)N1CCC(S)CC1	NC(=O)N1CCC(S)CC1	-64	-63	>99
N=C(O)N1CCC([N+](=O)[O-])CC1	NC(=O)N1CCC([N+](=O)[O-])CC1	-68	-66	>99
N=C(O)N1CCC(=[N+]([O-])O)CC1	NC(=O)N1CCC([N+](=O)[O-])CC1	-111	-111	>99
NC(=O)N1CCC(=[N+]([O-])O)CC1	NC(=O)N1CCC([N+](=O)[O-])CC1	-47	-46	>99
NCN1CCC(=C(O)O)CC1	NCN1CCC(C(=O)O)CC1	-108	-106	>99